## Computed bond lengths and angles (gas phase, atoms numbered as in the SMILES, hydrogens last)

### CP(C)[C@]1(F)[C@@H](S)[C@@H]1C(=O)[C@@H](c1nnc[nH]1)[N+](=O)[O-]

bond: length (Å)
C1-P2: 1.834
P2-C3: 1.831
P2-C4: 1.834
C4-F5: 1.376
C4-C6: 1.496
C6-S7: 1.780
C6-C8: 1.503
C8-C9: 1.480
C9=O10: 1.208
C9-C11: 1.541
C11-C12: 1.479
C12:N13: 1.310
N13:N14: 1.377
N14:C15: 1.310
C15:N16: 1.355
C11-N17: 1.509
N17=O18: 1.216
N17-O19: 1.219
C8-C4: 1.532
N16:C12: 1.355
C1-H20: 1.089
C1-H21: 1.089
C1-H22: 1.089
C3-H23: 1.089
C3-H24: 1.088
C3-H25: 1.090
C6-H26: 1.083
S7-H27: 1.337
C8-H28: 1.082
C11-H29: 1.085
C15-H30: 1.075
N16-H31: 1.006

angle: value (degrees)
C1-P2-C3: 100.3
C1-P2-C4: 97.5
C3-P2-C4: 99.5
P2-C4-F5: 115.5
P2-C4-C6: 121.0
P2-C4-C8: 123.1
F5-C4-C6: 114.2
F5-C4-C8: 111.9
C6-C4-C8: 59.5
C4-C6-S7: 122.5
C4-C6-C8: 61.5
S7-C6-C8: 123.3
C6-C8-C9: 118.5
C6-C8-C4: 59.1

### CP(C)[C@@]1(F)CC[C@H](CNc2c(C(N)=O)oc(F)c2O)CC1

bond: length (Å)
C1-P2: 1.836
P2-C3: 1.837
P2-C4: 1.865
C4-F5: 1.416
C4-C6: 1.521
C6-C7: 1.526
C7-C8: 1.525
C8-C9: 1.527
C9-N10: 1.453
N10-C11: 1.360
C11:C12: 1.376
C12-C13: 1.440
C13-N14: 1.360
C13=O15: 1.231
C12:O16: 1.393
O16:C17: 1.331
C17-F18: 1.317
C17:C19: 1.351
C19-O20: 1.362
C8-C21: 1.526
C21-C22: 1.525
C22-C4: 1.522
C19:C11: 1.440
C1-H23: 1.090
C1-H24: 1.088
C1-H25: 1.089
C3-H26: 1.090
C3-H27: 1.088
C3-H28: 1.089
C6-H29: 1.093
C6-H30: 1.091
C7-H31: 1.094
C7-H32: 1.091
C8-H33: 1.098
C9-H34: 1.091
C9-H35: 1.089
N10-H36: 1.013
N14-H37: 1.003
N14-H38: 1.002
O20-H39: 0.961
C21-H40: 1.092
C21-H41: 1.093
C22-H42: 1.091
C22-H43: 1.093

angle: value (degrees)
C1-P2-C3: 98.6
C1-P2-C4: 99.6
C3-P2-C4: 99.6
P2-C4-F5: 110.1
P2-C4-C6: 110.9
P2-C4-C22: 110.8
F5-C4-C6: 107.0
F5-C4-C22: 106.9
C6-C4-C22: 111.1
C4-C6-C7: 112.2
C6-C7-C8: 111.6
C7-C8-C9: 112.3
C7-C8-C21: 109.9
C9-C8-C21: 109.6

### CP(C)[C@@]1(F)CC[C@@H](CNc2c(C(N)=O)oc(F)c2O)CC1

bond: length (Å)
C1-P2: 1.837
P2-C3: 1.836
P2-C4: 1.875
C4-F5: 1.412
C4-C6: 1.521
C6-C7: 1.527
C7-C8: 1.529
C8-C9: 1.533
C9-N10: 1.459
N10-C11: 1.369
C11:C12: 1.372
C12-C13: 1.445
C13-N14: 1.359
C13=O15: 1.230
C12:O16: 1.391
O16:C17: 1.333
C17-F18: 1.317
C17:C19: 1.351
C19-O20: 1.360
C8-C21: 1.528
C21-C22: 1.526
C22-C4: 1.521
C19:C11: 1.437
C1-H23: 1.089
C1-H24: 1.089
C1-H25: 1.090
C3-H26: 1.090
C3-H27: 1.089
C3-H28: 1.089
C6-H29: 1.091
C6-H30: 1.094
C7-H31: 1.092
C7-H32: 1.092
C8-H33: 1.098
C9-H34: 1.091
C9-H35: 1.089
N10-H36: 1.013
N14-H37: 1.003
N14-H38: 1.003
O20-H39: 0.961
C21-H40: 1.093
C21-H41: 1.093
C22-H42: 1.094
C22-H43: 1.090

angle: value (degrees)
C1-P2-C3: 99.1
C1-P2-C4: 99.0
C3-P2-C4: 99.4
P2-C4-F5: 109.3
P2-C4-C6: 111.3
P2-C4-C22: 112.4
F5-C4-C6: 107.1
F5-C4-C22: 106.6
C6-C4-C22: 109.8
C4-C6-C7: 111.4
C6-C7-C8: 111.5
C7-C8-C9: 112.6
C7-C8-C21: 110.6
C9-C8-C21: 111.7